# Computed acidities (isolated molecules, 298.15 K, from a machine-learned potential, ±0.5 kcal/mol)

## CP(C)(=O)C1CCCC1C(=O)O

{"ion_formed": "CP(C)(=O)C1CCCC1C(=O)[O-]", "atom": "O", "deprotonation_enthalpy_kcal_per_mol": 337.7}
{"ion_formed": "CP(C)(=O)C1CCC[C-]1C(=O)O", "atom": "C", "deprotonation_enthalpy_kcal_per_mol": 360.8}

## CP(C)(=O)C1CCCC1C=O

{"ion_formed": "CP(C)(=O)C1CCC[C-]1C=O", "atom": "C", "deprotonation_enthalpy_kcal_per_mol": 353.1}